**Proton affinities (calculated, isolated molecules, 298.15 K, machine-learned potential, ±0.6 kcal/mol)**

CC1C(NO)CCC1S(=O)(=O)c1cscc1NO

ion formed: atom | proton affinity (kcal/mol)
CC1C([NH2+]O)CCC1S(=O)(=O)c1cscc1NO: N | 229.8
CC1C(NO)CCC1S(=O)(=O)c1cscc1[NH2+]O: N | 221.2

CC1C(O)CSC1CN

CC1C(O)CSC1C[NH3+]: N | 229.9
CC1C(O)C[SH+]C1CN: S | 202.9